# Enthalpies of isomers (computed, gas phase, 298.15 K)

## C19H21NO2S2 (±0.3 kcal/mol)

{"isomer": "CO[C@H](NC(=O)c1ccccc1)c1ccc2c(c1)[C@H](SC)SCC2", "delta_h_relative_to_the_lowest_isomer_listed_kcal_per_mol": 0.0}
{"isomer": "CO[C@H](NC(=O)c1ccccc1)c1ccc2c(c1)[C@@H](SC)SCC2", "delta_h_relative_to_the_lowest_isomer_listed_kcal_per_mol": 0.5}

## C8H13N (±0.19 kcal/mol)

{"isomer": "C=C(C)/C=C\\C=C/CN", "delta_h_relative_to_the_lowest_isomer_listed_kcal_per_mol": 6.2}
{"isomer": "C=C(C)/C=C/C=C/CN", "delta_h_relative_to_the_lowest_isomer_listed_kcal_per_mol": 0.0}
{"isomer": "C=C(C)/C=C/C=C\\CN", "delta_h_relative_to_the_lowest_isomer_listed_kcal_per_mol": 1.5}
{"isomer": "C=C(C)/C=C\\C=C\\CN", "delta_h_relative_to_the_lowest_isomer_listed_kcal_per_mol": 4.2}

## C12H18N2S2 (±0.3 kcal/mol)

{"isomer": "CC(C)(C)[C@]1(/N=C/c2cnsc2)CCCS1", "delta_h_relative_to_the_lowest_isomer_listed_kcal_per_mol": 0.0}
{"isomer": "CC(C)(C)[C@]1(/N=C\\c2cnsc2)CCCS1", "delta_h_relative_to_the_lowest_isomer_listed_kcal_per_mol": 11.4}

## C10H16O (±0.5 kcal/mol)

{"isomer": "CC(C)CC(=O)/C=C\\C1CC1", "delta_h_relative_to_the_lowest_isomer_listed_kcal_per_mol": 8.6}
{"isomer": "C=C(C)CC(=O)/C=C/C(C)C", "delta_h_relative_to_the_lowest_isomer_listed_kcal_per_mol": 0.0}

## C4H10N2O2S (±0.4 kcal/mol)

{"isomer": "CS(=O)(=O)[C@H]1N[C@@H]1CN", "delta_h_relative_to_the_lowest_isomer_listed_kcal_per_mol": 5.4}
{"isomer": "CSC[C@H](N)C[N+](=O)[O-]", "delta_h_relative_to_the_lowest_isomer_listed_kcal_per_mol": 34.6}
{"isomer": "CN[C@H]1C[C@@H]1S(N)(=O)=O", "delta_h_relative_to_the_lowest_isomer_listed_kcal_per_mol": 0.0}
{"isomer": "C[C@H](CCS)N[N+](=O)[O-]", "delta_h_relative_to_the_lowest_isomer_listed_kcal_per_mol": 42.8}
{"isomer": "CS[C@@H]1[C@@H](NO)[C@H]1NO", "delta_h_relative_to_the_lowest_isomer_listed_kcal_per_mol": 69.5}

## C6H10O3 (±0.4 kcal/mol)

{"isomer": "CO[C@H](C=O)/C=C\\CO", "delta_h_relative_to_the_lowest_isomer_listed_kcal_per_mol": 28.1}
{"isomer": "CO/C=C/[C@H](O)[C@H]1CO1", "delta_h_relative_to_the_lowest_isomer_listed_kcal_per_mol": 43.6}
{"isomer": "COC/C=C/[C@H](O)C=O", "delta_h_relative_to_the_lowest_isomer_listed_kcal_per_mol": 25.8}
{"isomer": "CC(=O)C[C@H](O)/C=C\\O", "delta_h_relative_to_the_lowest_isomer_listed_kcal_per_mol": 0.0}
{"isomer": "O=C[C@H](/C=C/CO)CO", "delta_h_relative_to_the_lowest_isomer_listed_kcal_per_mol": 17.5}
{"isomer": "CC(=O)C/C=C\\C(O)O", "delta_h_relative_to_the_lowest_isomer_listed_kcal_per_mol": 0.8}

## C15H17N3O2 (±0.9 kcal/mol)

{"isomer": "O=C(c1nc[nH]n1)[C@H]1CC[C@@H]([C@H](O)c2ccccc2)C1", "delta_h_relative_to_the_lowest_isomer_listed_kcal_per_mol": 5.7}
{"isomer": "O=C(OCCc1cn[nH]c1)[C@H]1CCc2ccncc2C1", "delta_h_relative_to_the_lowest_isomer_listed_kcal_per_mol": 0.0}

## C12H9NS (±0.6 kcal/mol)

{"isomer": "N#Cc1ccc(Cc2ccccc2)s1", "delta_h_relative_to_the_lowest_isomer_listed_kcal_per_mol": 4.6}
{"isomer": "C#Cc1ccc(-c2ccc(N)cc2)s1", "delta_h_relative_to_the_lowest_isomer_listed_kcal_per_mol": 32.1}
{"isomer": "Cc1ccc(-c2ccc(C#N)s2)cc1", "delta_h_relative_to_the_lowest_isomer_listed_kcal_per_mol": 0.0}